# Computed heats of reaction (gas phase, 298.15 K, ±0.7 kcal/mol)

{"reaction": "CC(=O)C1CCN(C(N)=O)CC1 + NO -> CC(=NO)C1CCN(C(N)=O)CC1 + O", "type": "oxime formation", "reaction_enthalpy_kcal_per_mol": -10.5, "delta_g_kcal_per_mol": -9.1}
{"reaction": "CC(=O)C1CCN(C(N)=O)CC1 + [H][H] -> CC(O)C1CCN(C(N)=O)CC1", "type": "hydrogenation of the C=O bond", "reaction_enthalpy_kcal_per_mol": -14.2, "delta_g_kcal_per_mol": -5.1}
{"reaction": "CC(=O)C1CCN(C(N)=O)CC1 + C -> CC + NC(=O)N1CCC(C=O)CC1", "type": "exchange of groups with methane", "reaction_enthalpy_kcal_per_mol": 9.5, "delta_g_kcal_per_mol": 8.8}
{"reaction": "CC(=O)C1CCN(C(N)=O)CC1 + O -> CC(=O)C1CCN(C(=O)O)CC1 + N", "type": "hydrolysis of the C(=O)-N bond", "reaction_enthalpy_kcal_per_mol": -1.6, "delta_g_kcal_per_mol": -1.8}
{"reaction": "CC(=O)C1CCN(C2CC2)CC1 + C -> CC1CCN(C2CC2)CC1 + CC=O", "type": "exchange of groups with methane", "reaction_enthalpy_kcal_per_mol": 8.4, "delta_g_kcal_per_mol": 6.5}
{"reaction": "CC(=O)C1CCN(C2CC2)CC1 + CN -> CN=C(C)C1CCN(C2CC2)CC1 + O", "type": "imine formation with methylamine", "reaction_enthalpy_kcal_per_mol": -0.3, "delta_g_kcal_per_mol": 1.0}
{"reaction": "CC(=O)C1CCN(C2CC2)CC1 + NO -> CC(=NO)C1CCN(C2CC2)CC1 + O", "type": "oxime formation", "reaction_enthalpy_kcal_per_mol": -10.4, "delta_g_kcal_per_mol": -8.2}
{"reaction": "CC(=O)C1CCN(C2CC2)CC1 + ClCl -> CC(=O)C1(Cl)CCN(C2CC2)CC1 + Cl", "type": "chlorination of a saturated carbon", "reaction_enthalpy_kcal_per_mol": -31.1, "delta_g_kcal_per_mol": -30.1}
{"reaction": "CC(=O)C1CCN(CN)CC1 + CN -> CN=C(C)C1CCN(CN)CC1 + O", "type": "imine formation with methylamine", "reaction_enthalpy_kcal_per_mol": -0.1, "delta_g_kcal_per_mol": 1.2}
{"reaction": "CC(=O)C1CCN(CN)CC1 + [H][H] -> CC(O)C1CCN(CN)CC1", "type": "hydrogenation of the C=O bond", "reaction_enthalpy_kcal_per_mol": -13.3, "delta_g_kcal_per_mol": -4.1}
{"reaction": "CC(=O)C1CCN(CN)CC1 + ClCl -> NCN1CCC(C(=O)CCl)CC1 + Cl", "type": "chlorination of a saturated carbon", "reaction_enthalpy_kcal_per_mol": -25.6, "delta_g_kcal_per_mol": -24.7}
{"reaction": "CC(=O)C1CCN(CN)CC1 + NO -> CC(=NO)C1CCN(CN)CC1 + O", "type": "oxime formation", "reaction_enthalpy_kcal_per_mol": -11.0, "delta_g_kcal_per_mol": -9.3}
{"reaction": "CC(=O)C1CCN(Cc2ccccc2)CC1 + CN -> CN=C(C)C1CCN(Cc2ccccc2)CC1 + O", "type": "imine formation with methylamine", "reaction_enthalpy_kcal_per_mol": -0.3, "delta_g_kcal_per_mol": 1.0}
{"reaction": "CC(=O)C1CCN(Cc2ccccc2)CC1 + C#N -> CC(O)(C#N)C1CCN(Cc2ccccc2)CC1", "type": "addition of hydrogen cyanide to the carbonyl group", "reaction_enthalpy_kcal_per_mol": -11.1, "delta_g_kcal_per_mol": 1.0}
{"reaction": "CC(=O)C1CCN(Cc2ccccc2)CC1 + C -> CC + O=CC1CCN(Cc2ccccc2)CC1", "type": "exchange of groups with methane", "reaction_enthalpy_kcal_per_mol": 9.5, "delta_g_kcal_per_mol": 8.7}
{"reaction": "CC(=O)C1CCN(Cl)CC1 + O -> CC(O)(O)C1CCN(Cl)CC1", "type": "hydration of the carbonyl group", "reaction_enthalpy_kcal_per_mol": -6.9, "delta_g_kcal_per_mol": 5.4}
{"reaction": "CC(=O)C1CCN(Cl)CC1 + CO -> COC(C)(O)C1CCN(Cl)CC1", "type": "addition of methanol to the carbonyl group", "reaction_enthalpy_kcal_per_mol": -8.8, "delta_g_kcal_per_mol": 5.4}
{"reaction": "CC(=O)C1CCN(Cl)CC1 + C#N -> CC(O)(C#N)C1CCN(Cl)CC1", "type": "addition of hydrogen cyanide to the carbonyl group", "reaction_enthalpy_kcal_per_mol": -12.2, "delta_g_kcal_per_mol": -0.4}
{"reaction": "CC(=O)C1CCN(Cl)CC1 + NO -> CC(=NO)C1CCN(Cl)CC1 + O", "type": "oxime formation", "reaction_enthalpy_kcal_per_mol": -12.4, "delta_g_kcal_per_mol": -10.8}
{"reaction": "CC(=O)C1CCN(N(C)C)CC1 + O -> CN(C)N1CCC(C(C)(O)O)CC1", "type": "hydration of the carbonyl group", "reaction_enthalpy_kcal_per_mol": -5.3, "delta_g_kcal_per_mol": 6.9}
{"reaction": "CC(=O)C1CCN(N(C)C)CC1 + [H][H] -> CC(O)C1CCN(N(C)C)CC1", "type": "hydrogenation of the C=O bond", "reaction_enthalpy_kcal_per_mol": -13.4, "delta_g_kcal_per_mol": -4.4}
{"reaction": "CC(=O)C1CCN(N(C)C)CC1 + CN -> CN=C(C)C1CCN(N(C)C)CC1 + O", "type": "imine formation with methylamine", "reaction_enthalpy_kcal_per_mol": 0.0, "delta_g_kcal_per_mol": 1.3}
{"reaction": "CC(=O)C1CCN(N(C)C)CC1 + C -> CC + CN(C)N1CCC(C=O)CC1", "type": "exchange of groups with methane", "reaction_enthalpy_kcal_per_mol": 9.5, "delta_g_kcal_per_mol": 8.7}
{"reaction": "CC(=O)C1CCN(N)CC1 + O -> CC(O)(O)C1CCN(N)CC1", "type": "hydration of the carbonyl group", "reaction_enthalpy_kcal_per_mol": -5.2, "delta_g_kcal_per_mol": 7.0}
{"reaction": "CC(=O)C1CCN(N)CC1 + ClCl -> NN1CCC(C(=O)CCl)CC1 + Cl", "type": "chlorination of a saturated carbon", "reaction_enthalpy_kcal_per_mol": -25.5, "delta_g_kcal_per_mol": -24.8}
{"reaction": "CC(=O)C1CCN(N)CC1 + CO -> COC(C)(O)C1CCN(N)CC1", "type": "addition of methanol to the carbonyl group", "reaction_enthalpy_kcal_per_mol": -8.6, "delta_g_kcal_per_mol": 5.4}
{"reaction": "CC(=O)C1CCN(N)CC1 + NO -> CC(=NO)C1CCN(N)CC1 + O", "type": "oxime formation", "reaction_enthalpy_kcal_per_mol": -11.1, "delta_g_kcal_per_mol": -9.5}
{"reaction": "CC(=O)C1CCN([N+](=O)[O-])CC1 + NO -> CC(=NO)C1CCN([N+](=O)[O-])CC1 + O", "type": "oxime formation", "reaction_enthalpy_kcal_per_mol": -11.5, "delta_g_kcal_per_mol": -9.6}
{"reaction": "CC(=O)C1CCN([N+](=O)[O-])CC1 + CN -> CN=C(C)C1CCN([N+](=O)[O-])CC1 + O", "type": "imine formation with methylamine", "reaction_enthalpy_kcal_per_mol": -1.3, "delta_g_kcal_per_mol": 0.2}
{"reaction": "CC(=O)C1CCN([N+](=O)[O-])CC1 + C#N -> CC(O)(C#N)C1CCN([N+](=O)[O-])CC1", "type": "addition of hydrogen cyanide to the carbonyl group", "reaction_enthalpy_kcal_per_mol": -11.1, "delta_g_kcal_per_mol": 1.0}
{"reaction": "CC(=O)C1CCN([N+](=O)[O-])CC1 + [H][H] -> CC(O)C1CCN([N+](=O)[O-])CC1", "type": "hydrogenation of the C=O bond", "reaction_enthalpy_kcal_per_mol": -15.0, "delta_g_kcal_per_mol": -5.3}
{"reaction": "CC(=O)C1CCNCC1 + CN -> CN=C(C)C1CCNCC1 + O", "type": "imine formation with methylamine", "reaction_enthalpy_kcal_per_mol": -0.9, "delta_g_kcal_per_mol": 0.7}
{"reaction": "CC(=O)C1CCNCC1 + ClCl -> CC(=O)C1CCNCC1Cl + Cl", "type": "chlorination of a saturated carbon", "reaction_enthalpy_kcal_per_mol": -32.5, "delta_g_kcal_per_mol": -31.5}
{"reaction": "CC(=O)C1CCNCC1 + ClCl -> O=C(CCl)C1CCNCC1 + Cl", "type": "chlorination of a saturated carbon", "reaction_enthalpy_kcal_per_mol": -26.2, "delta_g_kcal_per_mol": -25.3}
{"reaction": "CC(=O)C1CCNCC1 + O -> CC(O)(O)C1CCNCC1", "type": "hydration of the carbonyl group", "reaction_enthalpy_kcal_per_mol": -5.9, "delta_g_kcal_per_mol": 6.5}
{"reaction": "CC(=O)N1CCC(C#N)CC1 + C -> CC + N#CC1CCN(C=O)CC1", "type": "exchange of groups with methane", "reaction_enthalpy_kcal_per_mol": 6.6, "delta_g_kcal_per_mol": 5.7}
{"reaction": "CC(=O)N1CCC(C#N)CC1 + O -> CC(=O)N1CCC(C(N)=O)CC1", "type": "addition of water to the C≡N bond", "reaction_enthalpy_kcal_per_mol": -16.9, "delta_g_kcal_per_mol": -5.9}
{"reaction": "CC(=O)N1CCC(C#N)CC1 + ClCl -> CC(=O)N1CCC(C#N)C(Cl)C1 + Cl", "type": "chlorination of a saturated carbon", "reaction_enthalpy_kcal_per_mol": -29.5, "delta_g_kcal_per_mol": -28.7}
{"reaction": "CC(=O)N1CCC(C#N)CC1 + ClCl -> N#CC1CCN(C(=O)CCl)CC1 + Cl", "type": "chlorination of a saturated carbon", "reaction_enthalpy_kcal_per_mol": -25.4, "delta_g_kcal_per_mol": -24.7}
{"reaction": "CC(=O)N1CCC(C(C)C)CC1 + ClCl -> CC(C)C1CCN(C(=O)CCl)CC1 + Cl", "type": "chlorination of a saturated carbon", "reaction_enthalpy_kcal_per_mol": -24.7, "delta_g_kcal_per_mol": -24.0}
{"reaction": "CC(=O)N1CCC(C(C)C)CC1 + ClCl -> CC(=O)N1CCC(C(C)CCl)CC1 + Cl", "type": "chlorination of a saturated carbon", "reaction_enthalpy_kcal_per_mol": -29.2, "delta_g_kcal_per_mol": -28.3}
{"reaction": "CC(=O)N1CCC(C(C)C)CC1 + C -> CC(=O)N1CCC(C)CC1 + CCC", "type": "exchange of groups with methane", "reaction_enthalpy_kcal_per_mol": 2.7, "delta_g_kcal_per_mol": 0.8}
{"reaction": "CC(=O)N1CCC(C(C)C)CC1 + C -> CC + CCC1CCN(C(C)=O)CC1", "type": "exchange of groups with methane", "reaction_enthalpy_kcal_per_mol": 3.2, "delta_g_kcal_per_mol": 2.0}
{"reaction": "CC(=O)N1CCC(C=O)CC1 + ClCl -> CC(=O)N1CCC(Cl)(C=O)CC1 + Cl", "type": "chlorination of a saturated carbon", "reaction_enthalpy_kcal_per_mol": -31.2, "delta_g_kcal_per_mol": -30.4}
{"reaction": "CC(=O)N1CCC(C=O)CC1 + ClCl -> O=CC1CCN(C(=O)CCl)CC1 + Cl", "type": "chlorination of a saturated carbon", "reaction_enthalpy_kcal_per_mol": -25.1, "delta_g_kcal_per_mol": -24.4}
{"reaction": "CC(=O)N1CCC(C=O)CC1 + O -> CC(=O)N1CCC(C(O)O)CC1", "type": "hydration of the carbonyl group", "reaction_enthalpy_kcal_per_mol": -7.6, "delta_g_kcal_per_mol": 3.9}
{"reaction": "CC(=O)N1CCC(C=O)CC1 + OO -> CC(=O)N1CCC(C(=O)O)CC1 + O", "type": "oxidation of the C(=O)-H group with hydrogen peroxide", "reaction_enthalpy_kcal_per_mol": -88.4, "delta_g_kcal_per_mol": -87.0}